Interaction energies of C=CC[C@@H](O)Br and CNC, H···N (computed, isolated molecules, molecules kept rigid in the shapes that they have in contact, zero with the same shapes far apart, ±0.1 kcal/mol):

distance (Å)	energy (kcal/mol)
1.34	-3.6
1.54	-11.5
1.74	-13.2
1.94	-12.3
2.14	-10.5
2.44	-7.8
2.74	-5.5
3.24	-3.0
3.74	-1.7
4.74	-0.7
5.74	-0.3
7.74	-0.1